## Acidities of Sc1ncc(C2CC2)cn1 (computed, isolated molecules, 298.15 K, ±0.5 kcal/mol)

ion formed: atom, deprotonation enthalpy (kcal/mol)
[S-]c1ncc(C2CC2)cn1: S, 340.8